## Calculated electron affinities of radicals (gas phase, 298.15 K, ±0.4 kcal/mol)

| radical | anion | electron affinity (kcal/mol) |
| --- | --- | --- |
| CC(C)C([O])C(C)O | CC(C)C([O-])C(C)O | 59.5 |
| CC(C)C(O)C(C)[O] | CC(C)C(O)C(C)[O-] | 56.8 |
| CC([O])C(N)O | CC([O-])C(N)O | 58.4 |
| CC(O)C([NH])O | CC(O)C([NH-])O | 43.0 |
| CC(O)C(N)[O] | CC(O)C(N)[O-] | 60.7 |